# Heats of reaction, computed (isolated molecules, 298.15 K, from a machine-learned potential, ±3 kJ/mol)

reaction,ΔH (kJ/mol)
Nc1cncc(S)c1 + ClCl -> Nc1cc(S)cnc1Cl + Cl,-134
Nc1cncc(S)c1 + O[N+](=O)[O-] -> Nc1cnc([N+](=O)[O-])c(S)c1 + O,-117
Nc1cncc(S)c1 + ClCl -> Nc1cncc(S)c1Cl + Cl,-126
Nc1cncc(S)c1 + O[N+](=O)[O-] -> Nc1cc(S)cnc1[N+](=O)[O-] + O,-130